Tautomers, computed (isolated molecules, 298.15 K, ±3 kJ/mol)

tautomer A: tautomer B | ΔH (A to B) (kJ/mol) | ΔG (A to B) (kJ/mol) | B at equilibrium (%)
- CC(=O)Nc1cnc(C(C)(C)C)nc1: CC(O)=Nc1cnc(C(C)(C)C)nc1 | 38 | 39 | <1
- CC(=O)Nc1cnc(C(C)(C)C)nc1: C=C(O)Nc1cnc(C(C)(C)C)nc1 | 99 | 102 | <1